Computed enthalpies of isomers (isolated molecules, 298.15 K, ±0.01 eV):

C10H10ClNO2

isomer                             enthalpy above the lowest of these (eV)
C/C(=C/c1ccc([N+](=O)[O-])cc1)CCl  0.000
C/C(=C\c1ccc([N+](=O)[O-])cc1)CCl  0.023

C12H10FN

isomer                    enthalpy above the lowest of these (eV)
C#CC/C=C/C=N/c1ccc(F)cc1  0.000
C#CC/C=C/C=N\c1ccc(F)cc1  0.079
C#CC/C=C\C=N\c1ccc(F)cc1  0.084
C#CC/C=C\C=N/c1ccc(F)cc1  0.212